Computed reaction enthalpies from bond strengths (gas phase, 298.15 K, bond dissociation enthalpies in kJ/mol, machine-learned potential, ±2 kJ/mol)

CCc1cccc(C(C)(C)C)c1 + chloromethane (CCl) → methane (C) + CCc1ccc(Cl)c(C(C)(C)C)c1: ΔH -9.0 kJ/mol
  broken: H-C in CCc1cccc(C(C)(C)C)c1 466.5, C-Cl in chloromethane (CCl) 349.7
  formed: H-C in methane (C) 438.0, C-Cl in CCc1ccc(Cl)c(C(C)(C)C)c1 387.2